## Conformers, calculated (isolated molecules, atoms numbered as in the SMILES, hydrogens last, machine-learned potential, ±0.4 kJ/mol)

### C#C[C@H]1CCN(OC(C)=O)C1

conformer: shape | energy above the lowest (kJ/mol)
1: C5-N6-O7-C8 86°; N6-O7-C8-C9 176° | 0.0
2: C5-N6-O7-C8 -170°; N6-O7-C8-C9 178° | 1.4
3: C5-N6-O7-C8 125°; N6-O7-C8-C9 0° | 4.5
4: C5-N6-O7-C8 83°; N6-O7-C8-C9 176° | 5.4
5: C5-N6-O7-C8 -122°; N6-O7-C8-C9 0° | 9.0

### C#CN1CCO[C@H](c2ccccc2)C1

conformer: shape; energy above the lowest (kJ/mol)
1: O6-C7-C8-C9 -35°; 0.0
2: O6-C7-C8-C9 -22°; 1.9
3: O6-C7-C8-C9 -128°; 8.1
4: O6-C7-C8-C9 -38°; 26.2

### OCCN1CCC[C@H]2[C@H](NO)CCCC[C@H]21

conformer: shape | energy above the lowest (kJ/mol)
1: H17-O1-C2-C3 -37°; O1-C2-C3-N4 51°; C2-C3-N4-C5 81°; C8-C9-N10-O11 66°; C9-N10-O11-H31 -126°; C3 on N4 equatorial; C9 on C8 equatorial; C15 on C16 axial; hydrogen bond O1-H···N4 2.16 Å | 0.0
2: H17-O1-C2-C3 34°; O1-C2-C3-N4 -49°; C2-C3-N4-C5 -71°; C8-C9-N10-O11 -54°; C9-N10-O11-H31 -123°; C3 on N4 equatorial; C9 on C8 axial; C15 on C16 equatorial; hydrogen bond O1-H···N4 2.17 Å | 7.7
3: H17-O1-C2-C3 65°; O1-C2-C3-N4 -179°; C2-C3-N4-C5 85°; C8-C9-N10-O11 175°; C9-N10-O11-H31 -124°; C3 on N4 equatorial; C9 on C8 equatorial; C15 on C16 axial | 8.8
4: H17-O1-C2-C3 -67°; O1-C2-C3-N4 -176°; C2-C3-N4-C5 84°; C8-C9-N10-O11 175°; C9-N10-O11-H31 -124°; C3 on N4 equatorial; C9 on C8 equatorial; C15 on C16 axial | 9.1
5: H17-O1-C2-C3 64°; O1-C2-C3-N4 -170°; C2-C3-N4-C5 175°; C8-C9-N10-O11 -60°; C9-N10-O11-H31 -123°; C3 on N4 equatorial; C9 on C8 equatorial; C15 on C16 axial | 15.5

### OCCN1CCC[C@H]2[C@H](NO)CCCC[C@@H]21

1: H17-O1-C2-C3 38°; O1-C2-C3-N4 -52°; C2-C3-N4-C5 -81°; C8-C9-N10-O11 -77°; C9-N10-O11-H31 128°; C3 on N4 axial; C9 on C8 equatorial; C15 on C16 equatorial; hydrogen bond O1-H···N4 2.17 Å | 0.0
2: H17-O1-C2-C3 -48°; O1-C2-C3-N4 48°; C2-C3-N4-C5 -117°; C8-C9-N10-O11 -78°; C9-N10-O11-H31 129°; C3 on N4 axial; C9 on C8 equatorial; C15 on C16 equatorial; hydrogen bond O1-H···N4 2.21 Å | 6.7
3: H17-O1-C2-C3 36°; O1-C2-C3-N4 -52°; C2-C3-N4-C5 -77°; C8-C9-N10-O11 -51°; C9-N10-O11-H31 -124°; hydrogen bond O1-H···N4 2.16 Å | 7.7
4: H17-O1-C2-C3 39°; O1-C2-C3-N4 -52°; C2-C3-N4-C5 -81°; C8-C9-N10-O11 97°; C9-N10-O11-H31 123°; C3 on N4 axial; C9 on C8 equatorial; C15 on C16 equatorial; hydrogen bond O1-H···N4 2.17 Å | 12.3
5: H17-O1-C2-C3 35°; O1-C2-C3-N4 -52°; C2-C3-N4-C5 -76°; C8-C9-N10-O11 86°; C9-N10-O11-H31 -121°; hydrogen bond O1-H···N4 2.16 Å | 15.8